## Computed vibrations (isolated molecules, harmonic)

### CNc1sc(NCc2cnnc3cccc(CN)c23)cc1/C=N/O, C16H18N6OS

Harmonic vibrations (cm^-1): 11, 16, 31, 48, 72, 93, 100, 110, 116, 140, 142, 159, 174, 179, 205, 218, 241, 291, 315, 331, 340, 348, 355, 368, 376, 395, 423, 463, 481, 484, 488, 501, 520, 556, 565, 580, 584, 626, 639, 667, 683, 687, 696, 737, 785, 806, 820, 842, 856, 874, 902, 914, 929, 940, 966, 982, 986, 1000, 1033, 1037, 1047, 1050, 1082, 1087, 1097, 1137, 1153, 1165, 1169, 1182, 1187, 1211, 1220, 1263, 1280, 1282, 1304, 1324, 1343, 1356, 1370, 1385, 1388, 1407, 1426, 1441, 1473, 1477, 1484, 1493, 1496, 1514, 1522, 1535, 1538, 1571, 1604, 1621, 1627, 1654, 1659, 1675, 2998, 3011, 3075, 3078, 3114, 3123, 3142, 3147, 3169, 3186, 3197, 3206, 3216, 3492, 3525, 3533, 3570, 3848
Zero-point energy: 9.061 eV
Entropy at 298.15 K (vibrations below 60 cm^-1 counted as 60): 653.6 J/(mol K)
Rotational constants (GHz): 0.353, 0.141, 0.123

### CNc1sc(NCc2cnnc3cccc(CN)c23)cc1/C=N\O, C16H18N6OS

Harmonic vibrations (cm^-1): 16, 24, 36, 41, 59, 77, 87, 124, 137, 146, 163, 171, 174, 180, 206, 247, 267, 272, 301, 328, 331, 347, 378, 392, 418, 444, 476, 478, 483, 488, 522, 538, 546, 555, 569, 606, 611, 660, 671, 696, 704, 723, 761, 791, 806, 818, 840, 847, 850, 863, 880, 905, 930, 937, 942, 964, 977, 1001, 1002, 1032, 1034, 1046, 1074, 1108, 1127, 1149, 1150, 1162, 1178, 1182, 1202, 1210, 1225, 1254, 1274, 1289, 1301, 1307, 1324, 1334, 1379, 1387, 1402, 1416, 1423, 1426, 1454, 1478, 1479, 1500, 1523, 1525, 1530, 1537, 1552, 1572, 1574, 1604, 1622, 1647, 1656, 1692, 2977, 3004, 3022, 3053, 3096, 3136, 3137, 3168, 3184, 3189, 3199, 3218, 3260, 3414, 3485, 3557, 3578, 3844
Zero-point energy: 9.092 eV
Entropy at 298.15 K (vibrations below 60 cm^-1 counted as 60): 648.0 J/(mol K)
Rotational constants (GHz): 0.444, 0.110, 0.099

### NC[C@@H](Cc1ccc([N+](=O)[O-])cc1)[N+](=O)[O-], C9H11N3O4

Harmonic vibrations (cm^-1): 27, 41, 46, 51, 63, 140, 172, 180, 217, 262, 295, 314, 330, 369, 401, 419, 422, 504, 529, 612, 639, 642, 674, 708, 740, 767, 829, 846, 857, 871, 875, 889, 924, 961, 988, 1003, 1022, 1037, 1078, 1122, 1134, 1155, 1197, 1201, 1212, 1236, 1310, 1326, 1341, 1353, 1372, 1386, 1387, 1407, 1441, 1451, 1494, 1500, 1535, 1586, 1600, 1650, 1655, 1661, 3023, 3075, 3087, 3096, 3136, 3181, 3198, 3234, 3235, 3520, 3604
Zero-point energy: 5.694 eV
Entropy at 298.15 K (vibrations below 60 cm^-1 counted as 60): 510.5 J/(mol K)
Rotational constants (GHz): 1.467, 0.225, 0.205

### O=C(O)CC[P@@H]F, C3H6FO2P

Harmonic vibrations (cm^-1): 45, 64, 108, 184, 282, 344, 487, 518, 609, 652, 681, 717, 799, 859, 940, 978, 989, 1064, 1152, 1193, 1245, 1319, 1325, 1429, 1441, 1474, 1815, 2392, 3049, 3055, 3101, 3107, 3770
Zero-point energy: 2.553 eV
Entropy at 298.15 K (vibrations below 60 cm^-1 counted as 60): 375.3 J/(mol K)
Rotational constants (GHz): 4.151, 1.169, 1.096

### C=CO[C@@H](/C=C/SC)CCl, C7H11ClOS

Harmonic vibrations (cm^-1): 29, 58, 72, 81, 122, 141, 172, 183, 221, 244, 281, 296, 401, 450, 594, 647, 709, 741, 758, 820, 830, 838, 864, 962, 973, 981, 987, 991, 1002, 1087, 1117, 1220, 1241, 1251, 1279, 1314, 1355, 1358, 1362, 1389, 1447, 1472, 1477, 1492, 1668, 1682, 3030, 3051, 3095, 3142, 3153, 3158, 3163, 3165, 3179, 3208, 3274
Zero-point energy: 4.543 eV
Entropy at 298.15 K (vibrations below 60 cm^-1 counted as 60): 469.6 J/(mol K)
Rotational constants (GHz): 1.616, 0.440, 0.368

### COCOC(=O)C[C@@H](O)Oc1cnno1, C7H10N2O6

Harmonic vibrations (cm^-1): 26, 28, 49, 76, 80, 96, 121, 158, 187, 203, 280, 303, 324, 340, 382, 445, 506, 543, 562, 604, 646, 669, 677, 715, 726, 775, 824, 833, 917, 950, 968, 970, 977, 1047, 1069, 1120, 1133, 1148, 1183, 1190, 1222, 1249, 1280, 1295, 1324, 1346, 1373, 1390, 1417, 1443, 1447, 1461, 1479, 1488, 1500, 1512, 1520, 1624, 1834, 3020, 3059, 3078, 3088, 3097, 3151, 3165, 3174, 3319, 3738
Zero-point energy: 5.142 eV
Entropy at 298.15 K (vibrations below 60 cm^-1 counted as 60): 510.7 J/(mol K)
Rotational constants (GHz): 0.982, 0.388, 0.331